## Electron affinities of radicals (computed, gas phase, 298.15 K, ±0.6 kcal/mol)

radical	anion	electron affinity (kcal/mol)
CC(C)(C)C1CC[C](C(=O)O)CC1	CC(C)(C)C1CC[C-](C(=O)O)CC1	36.7
CC(C)(C)C1CCC(C([O])=O)CC1	CC(C)(C)C1CCC(C(=O)[O-])CC1	79.5
CC(C)(C)C1CC[C](C(N)=O)CC1	CC(C)(C)C1CC[C-](C(N)=O)CC1	31.8
CC(C)(C)C1CCC(C([NH])=O)CC1	CC(C)(C)C1CCC(C([NH-])=O)CC1	67.0
CC(C)(C)C1CCC([O])CC1	CC(C)(C)C1CCC([O-])CC1	46.0
CC(C)(C)C1CCC([S])CC1	CC(C)(C)C1CCC([S-])CC1	49.6